Computed forces (eV/Å, ±0.009) and positions (Å), a distorted molecule. Atoms in the order of the SMILES, hydrogens last

**C=C(/C=C\[Si](C)(C)C)C1CC1**

Energy above the relaxed shape: 7.134 eV

| atom | Fx (eV/Å) | Fy (eV/Å) | Fz (eV/Å) | x (Å) | y (Å) | z (Å) |
| --- | --- | --- | --- | --- | --- | --- |
| C1 | -9.423 | -3.369 | 7.250 | -1.609 | -0.996 | -0.296 |
| C2 | 14.006 | 6.449 | -12.693 | -0.698 | -0.790 | -0.994 |
| C3 | -1.870 | -1.532 | 15.791 | -0.169 | 0.678 | -1.526 |
| C4 | 0.464 | -1.895 | -3.160 | -0.015 | 1.629 | -0.462 |
| Si5 | 2.572 | -2.363 | 1.148 | 0.288 | 1.405 | 1.322 |
| C6 | 0.099 | 4.596 | 3.853 | 1.282 | -0.292 | 1.628 |
| C7 | -0.201 | -0.947 | 2.796 | 1.491 | 2.772 | 1.888 |
| C8 | -1.901 | 0.957 | 2.333 | -1.159 | 1.400 | 2.413 |
| C9 | -19.632 | -4.448 | -2.413 | 0.263 | -1.565 | -1.851 |
| C10 | 3.130 | -3.841 | 2.206 | -0.370 | -2.985 | -2.148 |
| C11 | 0.812 | 5.674 | -3.020 | -0.220 | -2.187 | -3.232 |
| H12 | -1.553 | 2.965 | 1.117 | -2.189 | -0.323 | 0.177 |
| H13 | -0.162 | -2.504 | 0.279 | -2.000 | -1.912 | -0.032 |
| H14 | -0.252 | 2.504 | -9.880 | -0.219 | 0.964 | -2.388 |
| H15 | -0.103 | 0.649 | -0.680 | 0.369 | 2.599 | -0.723 |
| H16 | 1.495 | -0.066 | -1.044 | 2.214 | -0.288 | 1.162 |
| H17 | -1.740 | -2.889 | -0.593 | 0.756 | -1.132 | 1.463 |
| H18 | -0.606 | -0.352 | -2.298 | 1.539 | -0.212 | 2.796 |
| H19 | 0.192 | 0.508 | -0.981 | 2.479 | 2.613 | 1.492 |
| H20 | 0.635 | 0.641 | -0.230 | 0.965 | 3.693 | 1.681 |
| H21 | -1.302 | -0.197 | -2.224 | 1.790 | 2.778 | 3.049 |
| H22 | 0.569 | -0.848 | 0.448 | -1.783 | 2.313 | 2.160 |
| H23 | 0.544 | 0.337 | -0.111 | -1.860 | 0.546 | 2.323 |
| H24 | -0.285 | -0.073 | -2.295 | -0.905 | 1.476 | 3.563 |
| H25 | 16.989 | 0.432 | 2.681 | 1.099 | -1.554 | -1.738 |
| H26 | -0.554 | -0.027 | 0.712 | -1.339 | -3.286 | -1.849 |
| H27 | -1.030 | 0.177 | 0.823 | 0.408 | -3.783 | -2.226 |
| H28 | -1.590 | 0.348 | -0.153 | -0.992 | -1.606 | -3.646 |
| H29 | 0.700 | -0.886 | 0.338 | 0.507 | -2.187 | -4.027 |